# Calculated geometry (gas phase, Å, at the energy minimum)

## CCCC(=O)Nc1cccc(N(C)C)c1, C12H18N2O

33
CCCC(=O)Nc1cccc(N(C)C)c1
H -0.876 -0.460 0.135
C 1.596 1.386 3.939
N -2.301 -1.213 -2.002
H 2.854 -0.027 2.897
C 0.951 0.054 -0.813
C 1.192 0.385 1.662
H 2.887 1.594 2.220
O 0.104 -0.038 2.006
H 0.030 2.529 2.981
H 1.622 -0.225 -4.108
H 2.536 0.826 0.224
C 0.839 2.684 3.695
C 1.675 0.132 -2.003
C 2.233 0.843 2.669
H 0.402 3.063 4.617
H 1.502 3.454 3.298
H -3.926 -1.874 -0.905
H -2.221 -2.865 -3.338
C -0.360 -0.410 -0.805
H -2.728 -1.325 -4.051
C -0.238 -0.740 -3.198
H -2.368 -2.380 -0.224
C -0.978 -0.799 -2.006
N 1.608 0.467 0.362
H 0.919 0.631 4.336
H -2.918 -0.706 -0.063
C 1.068 -0.271 -3.181
H -3.827 -2.195 -2.996
C -2.783 -1.941 -3.156
H 2.379 1.547 4.681
H -0.670 -1.050 -4.135
H 2.695 0.492 -2.002
C -2.899 -1.566 -0.731

Rotational constants (GHz): 1.139, 0.292, 0.244

## SCCc1cccc(C2CC2)c1, C11H14S

26
SCCc1cccc(C2CC2)c1
C 1.206 1.617 0.415
H -1.327 -2.188 2.485
C -1.957 -1.266 0.572
H -3.007 -0.334 2.284
H 3.133 1.112 -3.236
H -0.761 0.040 2.676
H 3.381 1.060 -1.495
H 2.000 2.351 0.369
C 0.718 1.050 -0.762
C -0.860 -0.269 0.546
H -0.688 -0.334 -1.591
S 2.662 -1.032 -2.432
H 2.134 -1.265 -1.225
C -2.068 -2.258 1.702
H 0.667 1.110 -2.899
C -0.309 0.112 -0.679
H -2.383 -3.261 1.459
C 2.700 0.775 -2.295
H -2.244 -1.631 -0.404
H -4.069 -1.401 1.259
H 1.448 2.499 -2.146
C 0.671 1.247 1.642
H 1.050 1.693 2.551
C -0.354 0.311 1.710
C 1.328 1.414 -2.088
C -3.070 -1.153 1.583

Rotational constants (GHz): 1.440, 0.443, 0.381

## N#Cc1cc[nH]c1, C5H4N2

11
N#Cc1cc[nH]c1
N 2.125 -2.146 -1.544
H 1.733 1.345 -0.095
C -0.792 -0.782 -0.020
H -2.225 0.422 0.930
C 1.398 -1.414 -1.018
H -0.545 2.277 1.051
H -1.379 -1.672 -0.155
C 0.513 -0.510 -0.371
C 0.800 0.827 0.033
C -0.337 1.318 0.615
N -1.291 0.333 0.575

Rotational constants (GHz): 9.092, 1.946, 1.603